Deprotonation enthalpies (computed, gas phase, 298.15 K, machine-learned potential, ±2 kJ/mol):

**NCCc1ccc(N)cc1**

ion formed: atom, deprotonation enthalpy (kJ/mol)
[NH-]c1ccc(CCN)cc1: N, 1528.0
[NH-]CCc1ccc(N)cc1: N, 1648.7

**Nc1ccc(CCC(=O)O)cc1**

Nc1ccc(CCC(=O)[O-])cc1: O, 1437.1
[NH-]c1ccc(CCC(=O)O)cc1: N, 1502.1
Nc1ccc(C[CH-]C(=O)O)cc1: C, 1529.9

**Nc1ccc(CCF)cc1**

[NH-]c1ccc(CCF)cc1: N, 1519.9

**Nc1ccc(CCO)cc1**

[NH-]c1ccc(CCO)cc1: N, 1518.8
Nc1ccc(CC[O-])cc1: O, 1564.4

**O=C(O)CCC1CCC1**

O=C([O-])CCC1CCC1: O, 1443.4
O=C(O)[CH-]CC1CCC1: C, 1536.0

**O=C(O)CCC1CO1**

O=C([O-])CCC1CO1: O, 1429.0
O=C(O)[CH-]CC1CO1: C, 1519.7

**O=C(O)CCCCF**

O=C([O-])CCCCF: O, 1429.7
O=C(O)[CH-]CCCF: C, 1526.5

**O=C(O)CCCCc1ccccc1**

O=C([O-])CCCCc1ccccc1: O, 1429.1
O=C(O)[CH-]CCCc1ccccc1: C, 1533.5

**O=C(O)CCCCl**

O=C([O-])CCCCl: O, 1422.8
O=C(O)[CH-]CCCl: C, 1507.8

**O=C(O)CCCc1ccccc1**

O=C([O-])CCCc1ccccc1: O, 1430.8
O=C(O)[CH-]CCc1ccccc1: C, 1528.1

**O=C(O)CCCl**

O=C([O-])CCCl: O, 1412.3

**O=C(O)CCF**

O=C([O-])CCF: O, 1420.0
O=C(O)[CH-]CF: C, 1495.4